Calculated positions (bohr), a relaxed molecule. Atoms in no particular order

21
C6H9F3OS2
O -3.629 -0.400 2.225
H -3.565 -4.057 3.692
S -1.269 -3.006 -3.286
C 2.665 0.513 -3.153
H -0.798 0.890 -5.239
S -0.607 -4.099 0.339
C -2.824 0.470 4.464
F -4.199 -0.416 6.391
H 5.470 3.635 -3.309
F -0.423 -0.148 4.953
H 2.595 0.903 1.015
H -5.070 -3.580 0.707
C -3.464 -3.087 1.879
H 5.650 -0.026 -0.255
C 3.740 3.039 -2.411
H 3.744 -0.566 -4.514
H -1.131 1.333 -1.947
C -0.142 0.246 -3.391
F -3.009 2.958 4.442
H 2.419 4.541 -2.004
C 3.845 0.859 -0.596

SMILES: FC(F)(F)OCSSCC1CC1